Calculated vibrations (gas phase, harmonic)

**NC(=O)c1coc(O)n1, C4H4N2O3**

Frequencies (harmonic, cm-1): 79, 154, 166, 238, 337, 383, 413, 415, 546, 578, 637, 661, 736, 761, 768, 812, 988, 998, 1097, 1133, 1179, 1228, 1288, 1408, 1499, 1606, 1654, 1676, 1764, 3322, 3605, 3750, 3828
Zero-point energy: 238 kJ/mol
Entropy at 298.15 K (vibrations below 60 cm^-1 counted as 60): 365.3 J/(mol K)
Rotational constants (GHz): 4.399, 1.105, 0.883

**NC(=O)c1nc(C(F)(F)F)co1, C5H3F3N2O2**

Frequencies (harmonic, cm-1): 38, 60, 111, 113, 203, 221, 270, 303, 410, 412, 431, 530, 554, 571, 607, 655, 678, 724, 758, 800, 835, 971, 982, 1102, 1147, 1160, 1206, 1209, 1243, 1321, 1392, 1431, 1586, 1622, 1649, 1790, 3311, 3602, 3746
Zero-point energy: 238 kJ/mol
Entropy at 298.15 K (vibrations below 60 cm^-1 counted as 60): 425.3 J/(mol K)
Rotational constants (GHz): 2.323, 0.508, 0.449

**NC(=O)c1nc([N+](=O)[O-])co1, C4H3N3O4**

Frequencies (harmonic, cm-1): 55, 70, 129, 133, 252, 260, 294, 338, 449, 498, 567, 596, 607, 671, 680, 765, 798, 833, 841, 964, 1012, 1104, 1155, 1204, 1263, 1347, 1410, 1424, 1585, 1590, 1621, 1624, 1793, 3320, 3600, 3743
Zero-point energy: 231 kJ/mol
Entropy at 298.15 K (vibrations below 60 cm^-1 counted as 60): 403.8 J/(mol K)
Rotational constants (GHz): 3.088, 0.654, 0.540